## Computed proton affinities (gas phase, 298.15 K, ±0.02 eV)

### CS(=O)(=O)C1C=C(c2ccco2)C1

| ion formed | atom | proton affinity (eV) |
| --- | --- | --- |
| CS(=O)(=[OH+])C1C=C(c2ccco2)C1 | O | 8.708 |

### CS(=O)C1=CCC1

| ion formed | atom | proton affinity (eV) |
| --- | --- | --- |
| CS(=[OH+])C1=CCC1 | O | 9.319 |

### CS(=O)C1C=C(C2CC2)C1

| ion formed | atom | proton affinity (eV) |
| --- | --- | --- |
| CS(=[OH+])C1C=C(C2CC2)C1 | O | 9.533 |

### CS(=O)C1C=CC1

| ion formed | atom | proton affinity (eV) |
| --- | --- | --- |
| CS(=[OH+])C1C=CC1 | O | 9.364 |

### CSC1=CC(O)C1

| ion formed | atom | proton affinity (eV) |
| --- | --- | --- |
| C[SH+]C1=CC(O)C1 | S | 8.382 |

### CSC1=CC(c2cccs2)C1

| ion formed | atom | proton affinity (eV) |
| --- | --- | --- |
| C[SH+]C1=CC(c2cccs2)C1 | S | 8.579 |